Electron affinities of radicals, calculated (gas phase, 298.15 K, from a machine-learned potential, ±0.6 kcal/mol):

| radical | anion | electron affinity (kcal/mol) |
| --- | --- | --- |
| COC(=O)[CH]C(=O)C=CCC(=O)O | COC(=O)[CH-]C(=O)C=CCC(=O)O | 85.5 |
| COC(=O)CC(=O)C=C[CH]C(=O)O | COC(=O)CC(=O)C=C[CH-]C(=O)O | 63.7 |
| COC(=O)CC(=O)C=CCC([O])=O | COC(=O)CC(=O)C=CCC(=O)[O-] | 93.3 |
| CCC[N]S(=O)(=O)CC1CC1 | CCC[N-]S(=O)(=O)CC1CC1 | 66.9 |
| CCCNS(=O)(=O)[CH]C1CC1 | CCCNS(=O)(=O)[CH-]C1CC1 | 43.6 |